Calculated positions (Å), molecules relaxed and distorted. Atoms in the order of the SMILES, hydrogens last

## C=C(/C=C/N)c1ccc(OC)cc1

4.52 eV higher:
atom,x (Å),y (Å),z (Å)
C1,0.38,1.65,2.70
C2,1.00,0.74,1.69
C3,2.42,0.91,1.29
C4,3.00,0.40,0.22
N5,4.33,0.31,0.20
C6,-0.16,0.24,0.65
C7,0.24,-1.26,0.35
C8,-0.58,-1.82,-0.39
C9,-1.75,-1.05,-1.09
O10,-2.56,-1.87,-1.91
C11,-3.64,-1.07,-2.51
C12,-1.81,0.25,-0.97
C13,-1.02,0.96,0.07
H14,-0.71,1.51,2.92
H15,1.01,2.28,3.45
H16,2.98,1.33,2.22
H17,2.41,0.00,-0.53
H18,4.77,0.28,-0.80
H19,4.85,0.90,0.69
H20,1.06,-1.66,0.97
H21,-0.60,-2.89,-0.57
H22,-3.25,-0.30,-3.13
H23,-4.09,-1.91,-3.05
H24,-4.35,-0.64,-1.71
H25,-2.72,0.87,-1.28
H26,-1.25,2.06,0.22

Relaxed:
atom,x (Å),y (Å),z (Å)
C1,0.43,1.59,2.69
C2,0.94,0.92,1.64
C3,2.38,0.87,1.42
C4,2.97,0.38,0.31
N5,4.34,0.28,0.12
C6,0.03,0.22,0.70
C7,0.17,-1.15,0.43
C8,-0.71,-1.80,-0.42
C9,-1.74,-1.09,-1.03
O10,-2.55,-1.82,-1.85
C11,-3.61,-1.13,-2.48
C12,-1.89,0.27,-0.79
C13,-1.00,0.91,0.08
H14,-0.63,1.61,2.87
H15,1.07,2.12,3.38
H16,3.01,1.28,2.21
H17,2.38,-0.02,-0.49
H18,4.64,0.33,-0.84
H19,4.90,0.86,0.72
H20,0.96,-1.70,0.91
H21,-0.62,-2.86,-0.61
H22,-3.24,-0.34,-3.13
H23,-4.14,-1.87,-3.07
H24,-4.30,-0.70,-1.74
H25,-2.68,0.84,-1.25
H26,-1.12,1.97,0.26

## CC(=O)NC/C=C/N

4.27 eV higher:
atom,x (Å),y (Å),z (Å)
C1,-0.45,2.53,-2.12
C2,0.54,1.65,-1.60
O3,1.63,1.63,-1.91
N4,-0.03,0.62,-0.78
C5,0.70,-0.59,-0.19
C6,0.42,-0.83,1.06
C7,-0.16,-1.93,1.43
N8,-0.54,-2.38,2.76
H9,-0.10,3.54,-1.87
H10,-0.64,2.46,-3.09
H11,-1.64,2.60,-1.49
H12,-1.05,0.60,-0.47
H13,1.92,-0.13,-0.29
H14,0.71,-1.40,-0.90
H15,0.63,-0.20,1.92
H16,-0.45,-2.81,0.61
H17,-0.23,-1.97,3.54
H18,-0.56,-3.56,2.99

Relaxed:
atom,x (Å),y (Å),z (Å)
C1,-0.61,2.59,-1.98
C2,0.41,1.57,-1.53
O3,1.57,1.64,-1.88
N4,-0.07,0.59,-0.73
C5,0.78,-0.48,-0.22
C6,0.39,-0.86,1.17
C7,-0.15,-2.05,1.46
N8,-0.63,-2.44,2.71
H9,-0.18,3.58,-1.88
H10,-0.82,2.43,-3.04
H11,-1.55,2.54,-1.43
H12,-1.04,0.58,-0.49
H13,1.80,-0.11,-0.27
H14,0.72,-1.35,-0.88
H15,0.54,-0.13,1.95
H16,-0.31,-2.78,0.67
H17,-0.30,-1.89,3.48
H18,-0.54,-3.43,2.90